Computed bond strengths (gas phase, 298.15 K, some bonds left out, from a machine-learned potential, ±0.5 kcal/mol):

C[N+]([O-])=CP(C)C

| bond | radicals formed | bond dissociation enthalpy (kcal/mol) |
| --- | --- | --- |
| C-H | C[N+]([O-])=[C]P(C)C + [H] | 107.4 |
| C-H | [CH2]P(C)C=[N+](C)[O-] + [H] | 98.5 |
| C-H | [CH2][N+]([O-])=CP(C)C + [H] | 93.6 |
| C-P | [CH]=[N+](C)[O-] + C[P]C | 90.3 |
| C-P | C[P]C=[N+](C)[O-] + [CH3] | 66.1 |

CS(=O)(=O)c1cnc(-c2ccccc2)cn1

| bond | radicals formed | bond dissociation enthalpy (kcal/mol) |
| --- | --- | --- |
| C-C | CS(=O)(=O)c1cn[c]cn1 + [c]1ccccc1 | 115.5 |
| C-H | CS(=O)(=O)c1cnc(-c2cc[c]cc2)cn1 + [H] | 113.1 |
| C-H | CS(=O)(=O)c1cnc(-c2c[c]ccc2)cn1 + [H] | 112.9 |
| C-H | CS(=O)(=O)c1cnc(-c2[c]cccc2)cn1 + [H] | 111.6 |
| C-H | CS(=O)(=O)c1[c]nc(-c2ccccc2)cn1 + [H] | 109.7 |
| C-H | CS(=O)(=O)c1cnc(-c2ccccc2)[c]n1 + [H] | 106.5 |
| C-H | [CH2]S(=O)(=O)c1cnc(-c2ccccc2)cn1 + [H] | 104.7 |
| C-S | C[S](=O)=O + [c]1cnc(-c2ccccc2)cn1 | 75.8 |
| C-S | [CH3] + O=[S](=O)c1cnc(-c2ccccc2)cn1 | 73.0 |

CC(=O)C(N)C(=O)NCCN

| bond | radicals formed | bond dissociation enthalpy (kcal/mol) |
| --- | --- | --- |
| N-H | CC(=O)C(N)C(=O)[N]CCN + [H] | 111.9 |
| C-N | CC(=O)C(N)[C]=O + [NH]CCN | 102.1 |
| N-H | CC(=O)C([NH])C(=O)NCCN + [H] | 101.9 |
| C-N | CC(=O)C(N)C([NH])=O + [CH2]CN | 100.6 |
| N-H | CC(=O)C(N)C(=O)NCC[NH] + [H] | 99.8 |
| C-H | [CH2]C(=O)C(N)C(=O)NCCN + [H] | 95.6 |
| C-H | CC(=O)C(N)C(=O)N[CH]CN + [H] | 92.0 |
| C-H | CC(=O)C(N)C(=O)NC[CH]N + [H] | 90.8 |
| C-C | [CH3] + NCCNC(=O)C(N)[C]=O | 88.3 |
| C-N | [CH2]CNC(=O)C(N)C(C)=O + [NH2] | 87.2 |
| C-N | CC(=O)[CH]C(=O)NCCN + [NH2] | 80.1 |
| C-H | CC(=O)[C](N)C(=O)NCCN + [H] | 77.0 |
| C-C | [CH2]NC(=O)C(N)C(C)=O + [CH2]N | 76.5 |
| C-C | C[C]=O + N[CH]C(=O)NCCN | 68.7 |